# Calculated bonds broken and formed (isolated molecules, 298.15 K, bond dissociation enthalpies in kJ/mol, machine-learned potential, ±2 kJ/mol)

CS(=O)(=O)c1nc(C(N)=O)co1 + CCl -> C + NC(=O)c1coc(S(=O)(=O)CCl)n1; broken H-C in CS(=O)(=O)c1nc(C(N)=O)co1 441, C-Cl in CCl 350; formed H-C in C 438, C-Cl in NC(=O)c1coc(S(=O)(=O)CCl)n1 344; ΔH 791 - 782 = 9 kJ/mol